## Enthalpies of isomers, computed (isolated molecules, 298.15 K, machine-learned potential, ±0.011 eV)

### C11H11NO

isomer	enthalpy above the lowest of these (eV)
Nc1ccc(/C=C/C=C/C=O)cc1	0.000
Nc1ccc(/C=C/C=C\C=O)cc1	0.119
Nc1ccc(/C=C\C=C\C=O)cc1	0.124
Nc1ccc(/C=C\C=C/C=O)cc1	0.277

### C15H20FNO2

isomer	enthalpy above the lowest of these (eV)
O=C(c1cc(F)no1)[C@H]1CC[C@@H]2CCCCC[C@H]2C1	0.000
O=C(c1cc(F)no1)[C@H]1CC[C@@H]2CCCCC[C@@H]2C1	0.039
O=C(c1cc(F)no1)[C@H]1CC[C@H]2CCCCC[C@@H]2C1	0.048
O=C(c1cc(F)no1)[C@H]1CC[C@H]2CCCCC[C@H]2C1	0.100